Computed forces (±9 meV/Å), one bond to hydrogen stretched or pressed. Atoms in the order of the SMILES, hydrogens last

molecule	bond	relaxed length (Å)	length (Å)	force on H, away from its neighbour (meV/Å)	energy above the relaxed shape (meV)
C=CC/C=C\OCC(=C)c1ccccc1	C1–H17	1.081	0.994	3904	155
C=CCCSSCOC	C1–H11	1.081	1.190	-2771	165
CN(/C=C/C=O)CBr	C1–H11	1.087	0.999	3812	153
C=CC=C=CCF	C1–H9	1.082	1.190	-2777	166